# Computed conformers (gas phase, atoms numbered as in the SMILES, hydrogens last, machine-learned potential, ±0.004 eV)

## O=C1C[C@H](Cl)CN1O

conformer,shape,energy above the lowest (eV)
1,C6-N7-O8-H14 -150°; hydrogen bond O8-H···O1 2.09 Å,0.000
2,C6-N7-O8-H14 154°; hydrogen bond O8-H···O1 2.09 Å,0.008

## O=C1C[C@H](F)CN1Br

conformer,shape,energy above the lowest (eV)
1,differs in other angles,0.000
2,differs in other angles,0.029

## O=C1C[C@H](F)CN1Cl

conformer,shape,energy above the lowest (eV)
1,differs in other angles,0.000
2,differs in other angles,0.031

## O=C1C[C@H](F)CN1[N+](=O)[O-]

conformer,shape,energy above the lowest (eV)
1,C6-N7-N8-O9 -177°,0.000
2,C6-N7-N8-O9 178°,0.056

## O=C1C[C@H](O)CN1F

conformer,shape,energy above the lowest (eV)
1,C3-C4-O5-H12 -61°,0.000
2,C3-C4-O5-H12 169°,0.025
3,C3-C4-O5-H12 -178°,0.042

## O=C1C[C@H](O)CN1c1ccccc1

conformer,shape,energy above the lowest (eV)
1,C3-C4-O5-H17 -55°; C6-N7-C8-C9 10°,0.000
2,C3-C4-O5-H17 58°; C6-N7-C8-C9 -169°,0.005
3,C3-C4-O5-H17 72°; C6-N7-C8-C9 -12°,0.019
4,C3-C4-O5-H17 169°; C6-N7-C8-C9 -12°,0.032